Computed isomers (gas phase, 298.15 K)

**C5H11NS (±0.17 kcal/mol)**

isomer: relative enthalpy (kcal/mol)
- N[C@@H]1CC[C@@H](S)C1: 0.2
- N[C@@H]1CC[C@H](S)C1: 0.0

**C7H9NO2S (±0.2 kcal/mol)**

- CC#C/C=N\C(=O)C[S@@](C)=O: 0.8
- CC#C/C=N/C(=O)C[S@@](C)=O: 0.0

**C11H18F3NO5S (±0.9 kcal/mol)**

- CC[C@@](C)(COC(F)(F)F)[C@]1(C(=O)OC)C[C@H]1S(N)(=O)=O: 0.0
- CO[C@@H]1CC[C@@H](S)[C@](OC)(OC(F)(F)F)[C@](C)([N+](=O)[O-])C1: 76.4

**C11H13N3O4 (±0.3 kcal/mol)**

- O=C(O)C[C@@H](/C=C\[C@]1(C(=O)O)CN1)c1cn[nH]c1: 1.6
- O=C(O)C[C@@H](/C=C/[C@]1(C(=O)O)CN1)c1cn[nH]c1: 0.1
- O=C(O)C[C@@H](/C=C/[C@@]1(C(=O)O)CN1)c1cn[nH]c1: 0.0
- O=C(O)C[C@@H](/C=C\[C@@]1(C(=O)O)CN1)c1cn[nH]c1: 0.9

**C6H11ClO2 (±0.4 kcal/mol)**

- OC(O)(CCl)CC1CC1: 1.7
- OC(O)(Cl)CC1CCC1: 0.0
- CO[C@@](O)(CCl)C1CC1: 13.1

**C9H12NO2P (±0.6 kcal/mol)**

- CP(C)N(C(=O)O)c1ccccc1: 0.0
- CC(=O)N[P@@H]COc1ccccc1: 24.0
- COC(=O)C[P@@H]c1ccc(N)cc1: 20.9
- CC[P@@H]Cc1ccc([N+](=O)[O-])cc1: 87.3

**C12H14O3 (±0.7 kcal/mol)**

- C=CCOC(=O)OCc1ccc(C)cc1: 17.4
- O=C(OCc1ccccc1)OCC1CC1: 24.4
- O=C(O)[C@@H]1C[C@H](Cc2ccccc2)CO1: 2.6
- O=C(O)[C@@H]1CCC[C@H](c2ccccc2)O1: 0.0
- O=C(O)[C@@H]1CO[C@H](Cc2ccccc2)C1: 1.4

**C9H12N2O (±0.5 kcal/mol)**

- C=Cc1cnc(OCC)nc1C: 24.4
- Cc1cccc(NC(=O)CN)c1: 0.0
- CC(=O)c1ccncc1N(C)C: 30.1
- CNc1ccnc2c1CCCO2: 16.2
- CC(C)c1cnccc1C(N)=O: 1.4
- NCc1cccc(NCC=O)c1: 25.2
- CC(C)(C)c1nccc(C=O)n1: 15.8
- NCC/N=C/Oc1ccccc1: 32.4